## Bond dissociation enthalpy by substituent, calculated (gas phase, 298.15 K, machine-learned potential, ±2 kJ/mol)

{"substituent": "dimethylamino", "molecule": "CN(C)c1cccc(CC2CC2)c1", "product": "CN(C)c1c[c]ccc1 + [CH2]C1CC1", "bond_dissociation_enthalpy_kj_per_mol": 415.3}
{"substituent": "H", "molecule": "benzylcyclopropane (c1ccc(CC2CC2)cc1)", "product": "[c]1ccccc1 + [CH2]C1CC1", "bond_dissociation_enthalpy_kj_per_mol": 417.2}
{"substituent": "hydroperoxy", "molecule": "OOc1cccc(CC2CC2)c1", "product": "OOc1c[c]ccc1 + [CH2]C1CC1", "bond_dissociation_enthalpy_kj_per_mol": 418.0}
{"substituent": "methoxymethyl", "molecule": "COCc1cccc(CC2CC2)c1", "product": "COCc1c[c]ccc1 + [CH2]C1CC1", "bond_dissociation_enthalpy_kj_per_mol": 418.3}
{"substituent": "methylperoxy", "molecule": "COOc1cccc(CC2CC2)c1", "product": "COOc1c[c]ccc1 + [CH2]C1CC1", "bond_dissociation_enthalpy_kj_per_mol": 418.5}
{"substituent": "dimethylphosphoryl", "molecule": "CP(C)(=O)c1cccc(CC2CC2)c1", "product": "CP(C)(=O)c1c[c]ccc1 + [CH2]C1CC1", "bond_dissociation_enthalpy_kj_per_mol": 419.9}
{"substituent": "sulfooxy", "molecule": "O=S(=O)(O)Oc1cccc(CC2CC2)c1", "product": "O=S(=O)(O)Oc1c[c]ccc1 + [CH2]C1CC1", "bond_dissociation_enthalpy_kj_per_mol": 423.0}

{"substituent": "ethyl", "molecule": "C=CCNC(=O)c1cccc(CC)c1", "product": "C=CC[NH] + CCc1cccc([C]=O)c1", "bond_dissociation_enthalpy_kj_per_mol": 403.2}
{"substituent": "cyclopropyl", "molecule": "C=CCNC(=O)c1cccc(C2CC2)c1", "product": "C=CC[NH] + O=[C]c1cccc(C2CC2)c1", "bond_dissociation_enthalpy_kj_per_mol": 403.2}
{"substituent": "amino", "molecule": "C=CCNC(=O)c1cccc(N)c1", "product": "C=CC[NH] + Nc1cccc([C]=O)c1", "bond_dissociation_enthalpy_kj_per_mol": 403.4}
{"substituent": "isopropyl", "molecule": "C=CCNC(=O)c1cccc(C(C)C)c1", "product": "C=CC[NH] + CC(C)c1cccc([C]=O)c1", "bond_dissociation_enthalpy_kj_per_mol": 403.4}
{"substituent": "tert-butyl", "molecule": "C=CCNC(=O)c1cccc(C(C)(C)C)c1", "product": "C=CC[NH] + CC(C)(C)c1cccc([C]=O)c1", "bond_dissociation_enthalpy_kj_per_mol": 403.6}
{"substituent": "methoxy", "molecule": "C=CCNC(=O)c1cccc(OC)c1", "product": "C=CC[NH] + COc1cccc([C]=O)c1", "bond_dissociation_enthalpy_kj_per_mol": 403.8}
{"substituent": "hydroxymethyl", "molecule": "C=CCNC(=O)c1cccc(CO)c1", "product": "C=CC[NH] + O=[C]c1cccc(CO)c1", "bond_dissociation_enthalpy_kj_per_mol": 403.8}
{"substituent": "aminomethyl", "molecule": "C=CCNC(=O)c1cccc(CN)c1", "product": "C=CC[NH] + NCc1cccc([C]=O)c1", "bond_dissociation_enthalpy_kj_per_mol": 404.0}
{"substituent": "methylthio", "molecule": "C=CCNC(=O)c1cccc(SC)c1", "product": "C=CC[NH] + CSc1cccc([C]=O)c1", "bond_dissociation_enthalpy_kj_per_mol": 404.0}
{"substituent": "vinyl", "molecule": "C=CCNC(=O)c1cccc(C=C)c1", "product": "C=CC[NH] + C=Cc1cccc([C]=O)c1", "bond_dissociation_enthalpy_kj_per_mol": 404.1}
{"substituent": "phenyl", "molecule": "C=CCNC(=O)c1cccc(-c2ccccc2)c1", "product": "C=CC[NH] + O=[C]c1cccc(-c2ccccc2)c1", "bond_dissociation_enthalpy_kj_per_mol": 404.2}
{"substituent": "hydroxy", "molecule": "C=CCNC(=O)c1cccc(O)c1", "product": "C=CC[NH] + O=[C]c1cccc(O)c1", "bond_dissociation_enthalpy_kj_per_mol": 405.3}
{"substituent": "fluoro", "molecule": "C=CCNC(=O)c1cccc(F)c1", "product": "C=CC[NH] + O=[C]c1cccc(F)c1", "bond_dissociation_enthalpy_kj_per_mol": 405.6}
{"substituent": "chloro", "molecule": "C=CCNC(=O)c1cccc(Cl)c1", "product": "C=CC[NH] + O=[C]c1cccc(Cl)c1", "bond_dissociation_enthalpy_kj_per_mol": 405.8}
{"substituent": "acetamido", "molecule": "C=CCNC(=O)c1cccc(NC(C)=O)c1", "product": "C=CC[NH] + CC(=O)Nc1cccc([C]=O)c1", "bond_dissociation_enthalpy_kj_per_mol": 406.6}
{"substituent": "methoxycarbonyl", "molecule": "C=CCNC(=O)c1cccc(C(=O)OC)c1", "product": "C=CC[NH] + COC(=O)c1cccc([C]=O)c1", "bond_dissociation_enthalpy_kj_per_mol": 406.7}
{"substituent": "carbamoyl", "molecule": "C=CCNC(=O)c1cccc(C(N)=O)c1", "product": "C=CC[NH] + NC(=O)c1cccc([C]=O)c1", "bond_dissociation_enthalpy_kj_per_mol": 406.7}
{"substituent": "trifluoromethyl", "molecule": "C=CCNC(=O)c1cccc(C(F)(F)F)c1", "product": "C=CC[NH] + O=[C]c1cccc(C(F)(F)F)c1", "bond_dissociation_enthalpy_kj_per_mol": 407.6}
{"substituent": "nitro", "molecule": "C=CCNC(=O)c1cccc([N+](=O)[O-])c1", "product": "C=CC[NH] + O=[C]c1cccc([N+](=O)[O-])c1", "bond_dissociation_enthalpy_kj_per_mol": 410.4}
{"substituent": "methylsulfonyl", "molecule": "C=CCNC(=O)c1cccc(S(C)(=O)=O)c1", "product": "C=CC[NH] + CS(=O)(=O)c1cccc([C]=O)c1", "bond_dissociation_enthalpy_kj_per_mol": 410.4}